**Computed bond lengths and angles (isolated molecules, atoms numbered as in the SMILES, hydrogens last)**

C1C[C@H]2OCOC[C@H]2N1:

bond,length (Å)
C1-C2,1.552
C2-C3,1.518
C3-O4,1.429
O4-C5,1.399
C5-O6,1.399
O6-C7,1.421
C7-C8,1.514
C8-N9,1.460
N9-C1,1.472
C8-C3,1.534

angle,value (degrees)
C2-C1-N9,107.5
C1-C2-C3,104.2
C2-C3-O4,107.5
C2-C3-C8,103.1
O4-C3-C8,109.3
C3-O4-C5,111.2
O4-C5-O6,112.3
C5-O6-C7,109.9
O6-C7-C8,110.6
C7-C8-N9,112.6
C7-C8-C3,112.1
N9-C8-C3,104.5
C8-N9-C1,105.1

C1C[C@H]2OCOC[C@@H]2N1:

bond,length (Å)
C1-C2,1.550
C2-C3,1.513
C3-O4,1.410
O4-C5,1.410
C5-O6,1.402
O6-C7,1.428
C7-C8,1.512
C8-N9,1.450
N9-C1,1.488
C8-C3,1.515

angle,value (degrees)
C2-C1-N9,105.7
C1-C2-C3,102.0
C2-C3-O4,116.6
C2-C3-C8,102.3
O4-C3-C8,110.8
C3-O4-C5,107.4
O4-C5-O6,113.6
C5-O6-C7,112.4
O6-C7-C8,106.4
C7-C8-N9,118.8
C7-C8-C3,107.6
N9-C8-C3,100.3
C8-N9-C1,105.2